**Calculated electron affinities of radicals (gas phase, 298.15 K, from a machine-learned potential, ±2 kJ/mol)**

radical,anion,electron affinity (kJ/mol)
CC(C)C[CH]S(C)(=O)=O,CC(C)C[CH-]S(C)(=O)=O,193
[CH2]S(=O)(=O)CCC(C)C,[CH2-]S(=O)(=O)CCC(C)C,217
[O]Cc1ccnc(Br)c1,[O-]Cc1ccnc(Br)c1,255